## Calculated conformers (gas phase, atoms numbered as in the SMILES, hydrogens last, from a machine-learned potential, ±0.4 kJ/mol)

### CS(=O)(=O)[C@H](O)CC(=O)C[N+](=O)[O-]

conformer	shape	energy above the lowest (kJ/mol)
1	C1-S2-C5-O6 -44°; S2-C5-O6-H18 -91°; S2-C5-C7-C8 72°; C5-C7-C8-O9 52°; C7-C8-C10-N11 -56°; hydrogen bond O6-H···O9 1.88 Å	0.00
2	C1-S2-C5-O6 -44°; S2-C5-O6-H18 -91°; S2-C5-C7-C8 72°; C5-C7-C8-O9 52°; C7-C8-C10-N11 -63°; hydrogen bond O6-H···O9 1.89 Å	3.94
3	C1-S2-C5-O6 -73°; S2-C5-O6-H18 -49°; S2-C5-C7-C8 -77°; C5-C7-C8-O9 -46°; C7-C8-C10-N11 46°	5.45
4	C1-S2-C5-O6 70°; S2-C5-O6-H18 54°; S2-C5-C7-C8 -48°; C5-C7-C8-O9 114°; C7-C8-C10-N11 -39°	8.36

### CS(=O)(=O)[C@H](O)CC(=O)Cc1ccc(N)cc1

conformer	shape	energy above the lowest (kJ/mol)
1	C1-S2-C5-O6 -46°; S2-C5-O6-H22 -92°; S2-C5-C7-C8 74°; C5-C7-C8-O9 49°; C7-C8-C10-C11 -56°; hydrogen bond O6-H···O9 1.83 Å	0.00
2	C1-S2-C5-O6 68°; S2-C5-O6-H22 50°; S2-C5-C7-C8 -75°; C5-C7-C8-O9 -36°; C7-C8-C10-C11 -61°; hydrogen bond O6-H···O3 2.29 Å	8.79
3	C1-S2-C5-O6 -51°; S2-C5-O6-H22 -175°; S2-C5-C7-C8 179°; C5-C7-C8-O9 -14°; C7-C8-C10-C11 -77°; hydrogen bond O6-H···O9 1.99 Å	10.03
4	C1-S2-C5-O6 -164°; S2-C5-O6-H22 47°; S2-C5-C7-C8 -85°; C5-C7-C8-O9 -27°; C7-C8-C10-C11 -90°; hydrogen bond O6-H···O4 2.25 Å	11.73
5	C1-S2-C5-O6 -135°; S2-C5-O6-H22 27°; S2-C5-C7-C8 -65°; C5-C7-C8-O9 -23°; C7-C8-C10-C11 53°; hydrogen bond O6-H···O3 2.02 Å	12.12

### CS(=O)(=O)CC(=O)C[C@H](O)B(O)O

conformer	shape	energy above the lowest (kJ/mol)
1	C1-S2-C5-C6 74°; S2-C5-C6-O7 -80°; C5-C6-C8-C9 -164°; C6-C8-C9-O10 -161°; C8-C9-O10-H22 -162°; hydrogen bond O10-H···O13 2.28 Å; hydrogen bond O12-H···O4 1.89 Å	0.00
2	C1-S2-C5-C6 -69°; S2-C5-C6-O7 95°; C5-C6-C8-C9 -123°; C6-C8-C9-O10 -166°; C8-C9-O10-H22 -50°; hydrogen bond O12-H···O10 2.29 Å	13.30
3	C1-S2-C5-C6 69°; S2-C5-C6-O7 -96°; C5-C6-C8-C9 107°; C6-C8-C9-O10 -158°; C8-C9-O10-H22 66°; hydrogen bond O12-H···O7 1.89 Å; hydrogen bond O13-H···O10 2.11 Å	15.10
4	C1-S2-C5-C6 -67°; S2-C5-C6-O7 91°; C5-C6-C8-C9 -129°; C6-C8-C9-O10 -166°; C8-C9-O10-H22 -152°; hydrogen bond O10-H···O13 2.25 Å	29.91

### CS(=O)(=O)CC(=O)C[C@H](O)C(N)=O

conformer	shape	energy above the lowest (kJ/mol)
1	C1-S2-C5-C6 70°; S2-C5-C6-O7 -95°; C5-C6-C8-C9 135°; C6-C8-C9-O10 70°; C8-C9-O10-H22 -47°; hydrogen bond O10-H···O7 2.05 Å	0.00
2	C1-S2-C5-C6 71°; S2-C5-C6-O7 -82°; C5-C6-C8-C9 -172°; C6-C8-C9-O10 -60°; C8-C9-O10-H22 65°; hydrogen bond O10-H···O7 2.09 Å	2.37
3	C1-S2-C5-C6 -71°; S2-C5-C6-O7 84°; C5-C6-C8-C9 171°; C6-C8-C9-O10 -159°; C8-C9-O10-H22 -118°; hydrogen bond O10-H···O13 1.94 Å; hydrogen bond N12-H···O7 2.04 Å	2.99
4	C1-S2-C5-C6 74°; S2-C5-C6-O7 -78°; C5-C6-C8-C9 -166°; C6-C8-C9-O10 -139°; C8-C9-O10-H22 -141°; hydrogen bond O10-H···O13 1.96 Å; hydrogen bond N12-H···O4 2.03 Å	4.69
5	C1-S2-C5-C6 -65°; S2-C5-C6-O7 109°; C5-C6-C8-C9 -34°; C6-C8-C9-O10 -73°; C8-C9-O10-H22 -111°; hydrogen bond O10-H···O13 2.02 Å	4.98

### CS(=O)(=O)CC(=O)C[C@H](O)CN

conformer	shape	energy above the lowest (kJ/mol)
1	C1-S2-C5-C6 71°; S2-C5-C6-O7 -85°; C5-C6-C8-C9 -158°; C6-C8-C9-O10 -171°; C8-C9-O10-H21 -84°; hydrogen bond O10-H···N12 2.16 Å; hydrogen bond N12-H···O3 2.25 Å	0.00
2	C1-S2-C5-C6 71°; S2-C5-C6-O7 -85°; C5-C6-C8-C9 -171°; C6-C8-C9-O10 -62°; C8-C9-O10-H21 65°; hydrogen bond O10-H···O7 2.14 Å	7.58

### C[S@](=O)[C@H](O)CC(=O)CC(F)F

conformer	shape	energy above the lowest (kJ/mol)
1	C1-S2-C4-O5 -72°; S2-C4-O5-H17 -77°; S2-C4-C6-C7 64°; C4-C6-C7-O8 31°; C6-C7-C9-C10 -165°; hydrogen bond O5-H···O8 1.96 Å	0.00
2	C1-S2-C4-O5 -88°; S2-C4-O5-H17 -70°; S2-C4-C6-C7 56°; C4-C6-C7-O8 31°; C6-C7-C9-C10 54°; hydrogen bond O5-H···O8 2.05 Å	2.75
3	C1-S2-C4-O5 -71°; S2-C4-O5-H17 -85°; S2-C4-C6-C7 62°; C4-C6-C7-O8 55°; C6-C7-C9-C10 174°; hydrogen bond O5-H···O8 1.97 Å	2.87
4	C1-S2-C4-O5 -74°; S2-C4-O5-H17 -86°; S2-C4-C6-C7 59°; C4-C6-C7-O8 59°; C6-C7-C9-C10 -15°; hydrogen bond O5-H···O8 1.99 Å	4.22
5	C1-S2-C4-O5 -72°; S2-C4-O5-H17 -77°; S2-C4-C6-C7 64°; C4-C6-C7-O8 30°; C6-C7-C9-C10 -63°; hydrogen bond O5-H···O8 1.96 Å	5.13